Geometry, computed (isolated molecules, Å, at the energy minimum)

37
C15H20OS
C -0.49 -3.24 0.87
C 0.53 2.03 -0.97
H 3.91 0.56 0.31
H -3.44 -4.81 0.28
C -2.31 -1.67 0.90
C -0.95 -1.94 1.03
C 0.00 -0.81 1.31
C 2.81 1.16 -1.46
C -1.39 -4.27 0.60
H 3.42 0.57 -2.15
C -3.21 -2.70 0.64
C -0.95 2.22 -1.29
H 1.00 -1.21 1.54
C 0.56 1.33 0.39
H 2.32 2.32 1.06
H 0.57 -3.45 0.96
H 1.36 1.79 -2.94
H -1.49 3.96 -0.09
H 2.01 0.83 1.92
H -1.02 -5.29 0.48
C 1.38 1.27 -1.98
O 0.05 0.02 0.16
H 3.25 2.17 -1.43
C -2.74 -4.01 0.49
H -4.26 -2.49 0.55
H 0.98 3.01 -0.81
H -1.09 2.85 -2.17
C -1.56 2.87 -0.05
H -2.66 -0.65 1.02
S -0.59 2.32 1.41
C 2.88 0.55 -0.06
H -1.40 1.25 -1.47
H 0.96 0.27 -2.13
H -2.61 2.60 0.09
C 1.98 1.30 0.93
H -0.35 -0.23 2.17
H 2.57 -0.49 -0.11

Structure: c1ccc(CO[C@@]23CCCC[C@H]2CCS3)cc1